**Bonds broken and formed (computed, gas phase, 298.15 K, bond dissociation enthalpies in kJ/mol, machine-learned potential, ±2 kJ/mol)**

C=CC(C=C)OC=CCOC + chlorine (ClCl) → C=CC(Cl)OC=CCOC + vinyl chloride (C=CCl)
Broken: C-C in C=CC(C=C)OC=CCOC 348, Cl-Cl in chlorine (ClCl) 242
Formed: C-Cl in C=CC(Cl)OC=CCOC 284, C-Cl in vinyl chloride (C=CCl) 396
ΔH = 590 - 680 = -90 kJ/mol